Bond dissociation enthalpy by substituent (computed, isolated molecules, 298.15 K, ±1.9 kJ/mol)

substituent: molecule | product | bond dissociation enthalpy (kJ/mol)
- H: C=CC(N)C(=O)NC | C=CC(N)C([NH])=O + [CH3] | 409
- methylthio: C=CC(N)C(=O)NCSC | C=CC(N)C([NH])=O + [CH2]SC | 387
- bromo: C=CC(N)C(=O)NCBr | C=CC(N)C([NH])=O + [CH2]Br | 414
- carboxy: C=CC(N)C(=O)NCC(=O)O | C=CC(N)C([NH])=O + [CH2]C(=O)O | 395
- dimethylamino: C=CC(N)C(=O)NCN(C)C | C=CC(N)C([NH])=O + [CH2]N(C)C | 390
- ethynyl: C#CCNC(=O)C(N)C=C | C#C[CH2] + C=CC(N)C([NH])=O | 357
- cyano: C=CC(N)C(=O)NCC#N | C=CC(N)C([NH])=O + [CH2]C#N | 370
- acetoxy: C=CC(N)C(=O)NCOC(C)=O | C=CC(N)C([NH])=O + [CH2]OC(C)=O | 425
- nitro: C=CC(N)C(=O)NC[N+](=O)[O-] | C=CC(N)C([NH])=O + [CH2][N+](=O)[O-] | 419
- trifluoromethyl: C=CC(N)C(=O)NCC(F)(F)F | C=CC(N)C([NH])=O + [CH2]C(F)(F)F | 419
- cyclopropyl: C=CC(N)C(=O)NCC1CC1 | C=CC(N)C([NH])=O + [CH2]C1CC1 | 403
- acetyl: C=CC(N)C(=O)NCC(C)=O | C=CC(N)C([NH])=O + [CH2]C(C)=O | 393
- tert-butyl: C=CC(N)C(=O)NCC(C)(C)C | C=CC(N)C([NH])=O + [CH2]C(C)(C)C | 421
- methoxy: C=CC(N)C(=O)NCOC | C=CC(N)C([NH])=O + [CH2]OC | 415
- isopropyl: C=CC(N)C(=O)NCC(C)C | C=CC(N)C([NH])=O + [CH2]C(C)C | 418
- benzyl: C=CC(N)C(=O)NCCc1ccccc1 | C=CC(N)C([NH])=O + [CH2]Cc1ccccc1 | 425
- hydroxymethyl: C=CC(N)C(=O)NCCO | C=CC(N)C([NH])=O + [CH2]CO | 424
- fluoro: C=CC(N)C(=O)NCF | C=CC(N)C([NH])=O + [CH2]F | 434
- carbamoyl: C=CC(N)C(=O)NCC(N)=O | C=CC(N)C([NH])=O + [CH2]C(N)=O | 408
- amino: C=CC(N)C(=O)NCN | C=CC(N)C([NH])=O + [CH2]N | 399